**Tautomers, computed (gas phase, 298.15 K, from a machine-learned potential, ±0.5 kcal/mol)**

{"tautomer_a": "C#CC1CC(C(=O)OC)C(=O)O1", "tautomer_b": "C#CC1CC(C(=O)OC)=C(O)O1", "delta_h_a_to_b_kcal_per_mol": 9.4, "delta_g_a_to_b_kcal_per_mol": 9.9, "b_at_equilibrium": "<1"}
{"tautomer_a": "C#CC1CC(C(=O)OC)C(=O)O1", "tautomer_b": "C#CC1CC(=C(O)OC)C(=O)O1", "delta_h_a_to_b_kcal_per_mol": 10.7, "delta_g_a_to_b_kcal_per_mol": 11.3, "b_at_equilibrium": "<1"}
{"tautomer_a": "C#CC1CC(C(=O)OC)OC1=O", "tautomer_b": "C#CC1=C(O)OC(=C(O)OC)C1", "delta_h_a_to_b_kcal_per_mol": 41.5, "delta_g_a_to_b_kcal_per_mol": 40.7, "b_at_equilibrium": "<1"}
{"tautomer_a": "C#CC1CC(C(=O)OC)OC1=O", "tautomer_b": "C#CC1CC(=C(O)OC)OC1=O", "delta_h_a_to_b_kcal_per_mol": 25.8, "delta_g_a_to_b_kcal_per_mol": 25.3, "b_at_equilibrium": "<1"}
{"tautomer_a": "C#CC1CC(C(=O)OC)OC1=O", "tautomer_b": "C#CC1=C(O)OC(C(=O)OC)C1", "delta_h_a_to_b_kcal_per_mol": 16.5, "delta_g_a_to_b_kcal_per_mol": 16.5, "b_at_equilibrium": "<1"}